Computed positions (bohr), a relaxed molecule. Atoms in no particular order

H1: at (-4.252, 5.979, -2.085)
H2: at (-1.096, 0.542, 0.063)
N3: at (1.673, 2.680, 3.059)
H4: at (3.058, 3.313, 4.190)
H5: at (2.185, -3.750, -4.799)
H6: at (-1.997, 1.909, 4.363)
C7: at (2.286, 0.490, 1.841)
C8: at (0.736, -2.781, -1.115)
H9: at (-2.560, -4.638, 0.437)
H10: at (0.590, -0.817, -4.688)
H11: at (3.669, -1.108, -3.388)
H12: at (-0.796, 4.930, 5.046)
C13: at (1.870, -2.066, -3.658)
C14: at (-2.215, 4.504, 1.382)
H15: at (-1.617, -5.758, -2.568)
C16: at (-1.809, -4.079, -1.395)
C17: at (-3.305, 5.268, -0.464)
H18: at (2.050, -4.004, -0.111)
N19: at (0.405, -0.558, 0.482)
S20: at (5.185, -0.713, 2.124)
C21: at (-0.892, 3.477, 3.595)
H22: at (-3.172, -2.827, -2.308)

Bonds of each atom but hydrogen, with their lengths:
N3: H4 1.897, C7 2.580, C21 2.739
C7: N3 2.580, N19 2.546, S20 3.151
C8: C13 2.875, C16 2.871, H18 2.057, N19 2.757
C13: H5 2.058, C8 2.875, H10 2.064, H11 2.056
C14: C17 2.276, C21 2.775
C16: C8 2.871, H9 2.057, H15 2.057, H22 2.064
C17: H1 2.007, C14 2.276
N19: H2 1.908, C7 2.546, C8 2.757
S20: C7 3.151
C21: N3 2.739, H6 2.066, H12 2.056, C14 2.775

Double bond: C7=S20
Triple bond: C14#C17

SMILES: C#CCNC(=S)NC(C)C

Atoms in the order of the SMILES: C17, C14, C21, N3, C7, S20, N19, C8, C16, C13